# Enthalpies of isomers (computed, gas phase, 298.15 K)

## C10H15NO3S (±0.7 kcal/mol)

isomer                            ΔH relative to the lowest isomer listed (kcal/mol)
CS(=O)(=O)[C@@H](CN)COc1ccccc1    29.3
CC[C@@H]1CCCc2oc(S(C)(=O)=O)nc21  28.3
CC(C)(C)c1c(O)cccc1S(N)(=O)=O     27.1
CCCNS(=O)(=O)c1cccc(CO)c1         23.1
O=S(=O)(CCO)NCCc1ccccc1           18.5
O=C(O)C1(C(=O)NC2CCSCC2)CC1       0.0

## C5H6O (±0.3 kcal/mol)

isomer              ΔH relative to the lowest isomer listed (kcal/mol)
C#C[C@@H]1C[C@H]1O  35.8
C#C[C@@H](O)C=C     32.1
CC(=O)C1C=C1        29.0
C#CCC(=C)O          23.2
CC#CCC=O            15.2
C1=COC=CC1          0.0

## C9H11NS (±0.2 kcal/mol)

isomer            ΔH relative to the lowest isomer listed (kcal/mol)
SC/C=N\Cc1ccccc1  2.8
SC/C=N/Cc1ccccc1  0.0

## C6H6ClF3O3 (±0.2 kcal/mol)

isomer                           ΔH relative to the lowest isomer listed (kcal/mol)
O=C(/C=C\[C@@H](O)CCl)OC(F)(F)F  1.2
O=C(/C=C/[C@@H](O)CCl)OC(F)(F)F  0.0